Calculated bond strengths (isolated molecules, 298.15 K, ±0.5 kcal/mol)

CCC1CC(=O)N(CO)C1:

bond: radicals formed | bond dissociation enthalpy (kcal/mol)
- O-H: CCC1CC(=O)N(C[O])C1 + [H] (hydrogen atom) | 106.8
- C-H: [CH2]CC1CC(=O)N(CO)C1 + [H] (hydrogen atom) | 101.8
- C-H: C[CH]C1CC(=O)N(CO)C1 + [H] (hydrogen atom) | 99.1
- C-H: CC[C]1CC(=O)N(CO)C1 + [H] (hydrogen atom) | 96.9
- C-N: CCC1C[N]C(=O)C1 + [CH2]O | 96.2
- C-H: CCC1[CH]C(=O)N(CO)C1 + [H] (hydrogen atom) | 95.1
- C-H: CCC1[CH]N(CO)C(=O)C1 + [H] (hydrogen atom) | 93.6
- C-H: CCC1CC(=O)N([CH]O)C1 + [H] (hydrogen atom) | 91.2
- C-O: [CH2]N1CC(CC)CC1=O + [OH] (hydroxyl radical) | 91.2
- C-C: [CH3] (methyl radical) + [CH2]C1CC(=O)N(CO)C1 | 89.9
- C-C: [CH2]C (ethyl radical) + O=C1C[CH]CN1CO | 87.5

CCC1CC(=O)N(Cl)C1:

- C-H: [CH2]CC1CC(=O)N(Cl)C1 + [H] (hydrogen atom) | 101.5
- C-H: C[CH]C1CC(=O)N(Cl)C1 + [H] (hydrogen atom) | 99.2
- C-H: CC[C]1CC(=O)N(Cl)C1 + [H] (hydrogen atom) | 97.4
- C-H: CCC1[CH]C(=O)N(Cl)C1 + [H] (hydrogen atom) | 95.4
- C-H: CCC1[CH]N(Cl)C(=O)C1 + [H] (hydrogen atom) | 94.7
- C-C: [CH3] (methyl radical) + [CH2]C1CC(=O)N(Cl)C1 | 90.1
- C-C: [CH2]C (ethyl radical) + O=C1C[CH]CN1Cl | 88.2
- Cl-N: CCC1C[N]C(=O)C1 + [Cl] (chlorine atom) | 64.0

CCC1CC(=O)N(F)C1:

- C-H: [CH2]CC1CC(=O)N(F)C1 + [H] (hydrogen atom) | 101.6
- C-H: C[CH]C1CC(=O)N(F)C1 + [H] (hydrogen atom) | 99.2
- C-H: CC[C]1CC(=O)N(F)C1 + [H] (hydrogen atom) | 97.7
- C-H: CCC1[CH]N(F)C(=O)C1 + [H] (hydrogen atom) | 95.9
- C-H: CCC1[CH]C(=O)N(F)C1 + [H] (hydrogen atom) | 95.0
- C-C: [CH3] (methyl radical) + [CH2]C1CC(=O)N(F)C1 | 90.2
- C-C: [CH2]C (ethyl radical) + O=C1C[CH]CN1F | 88.6
- F-N: CCC1C[N]C(=O)C1 + [F] (fluorine atom) | 70.5

CCC1CC(=O)N(NC(C)=O)C1:

- C-H: [CH2]CC1CC(=O)N(NC(C)=O)C1 + [H] (hydrogen atom) | 101.4
- C-H: C[CH]C1CC(=O)N(NC(C)=O)C1 + [H] (hydrogen atom) | 99.1
- C-H: [CH2]C(=O)NN1CC(CC)CC1=O + [H] (hydrogen atom) | 98.7
- C-H: CC[C]1CC(=O)N(NC(C)=O)C1 + [H] (hydrogen atom) | 97.1
- C-H: CCC1[CH]C(=O)N(NC(C)=O)C1 + [H] (hydrogen atom) | 95.4
- C-H: CCC1[CH]N(NC(C)=O)C(=O)C1 + [H] (hydrogen atom) | 95.3
- N-H: CCC1CC(=O)N([N]C(C)=O)C1 + [H] (hydrogen atom) | 91.0
- C-C: CCC1CC(=O)N(N[C]=O)C1 + [CH3] (methyl radical) | 90.1
- C-C: [CH3] (methyl radical) + [CH2]C1CC(=O)N(NC(C)=O)C1 | 89.9
- C-C: [CH2]C (ethyl radical) + CC(=O)NN1C[CH]CC1=O | 88.0
- N-N: CCC1C[N]C(=O)C1 + CC([NH])=O | 82.3
- C-N: CCC1CC(=O)N([NH])C1 + C[C]=O (acetyl radical) | 75.0

CCC1CC(=O)N(O)C1:

- C-H: [CH2]CC1CC(=O)N(O)C1 + [H] (hydrogen atom) | 101.8
- C-H: C[CH]C1CC(=O)N(O)C1 + [H] (hydrogen atom) | 99.2
- C-H: CC[C]1CC(=O)N(O)C1 + [H] (hydrogen atom) | 97.5
- C-H: CCC1[CH]C(=O)N(O)C1 + [H] (hydrogen atom) | 94.8
- C-H: CCC1[CH]N(O)C(=O)C1 + [H] (hydrogen atom) | 93.4
- C-C: [CH3] (methyl radical) + [CH2]C1CC(=O)N(O)C1 | 90.1
- C-C: [CH2]C (ethyl radical) + O=C1C[CH]CN1O | 88.2
- O-H: CCC1CC(=O)N([O])C1 + [H] (hydrogen atom) | 79.9
- N-O: CCC1C[N]C(=O)C1 + [OH] (hydroxyl radical) | 69.8

CCC1CC(=O)N(OC)C1:

- C-H: [CH2]CC1CC(=O)N(OC)C1 + [H] (hydrogen atom) | 101.6
- C-H: C[CH]C1CC(=O)N(OC)C1 + [H] (hydrogen atom) | 99.2
- C-H: [CH2]ON1CC(CC)CC1=O + [H] (hydrogen atom) | 98.8
- C-H: CC[C]1CC(=O)N(OC)C1 + [H] (hydrogen atom) | 97.4
- C-H: CCC1[CH]C(=O)N(OC)C1 + [H] (hydrogen atom) | 94.9
- C-H: CCC1[CH]N(OC)C(=O)C1 + [H] (hydrogen atom) | 94.4
- C-C: [CH3] (methyl radical) + [CH2]C1CC(=O)N(OC)C1 | 90.0
- C-C: [CH2]C (ethyl radical) + CON1C[CH]CC1=O | 88.1
- N-O: CCC1C[N]C(=O)C1 + C[O] (methoxy radical) | 60.0
- C-O: CCC1CC(=O)N([O])C1 + [CH3] (methyl radical) | 57.2

CCC1CC(=O)N([N+](=O)[O-])C1:

- C-H: [CH2]CC1CC(=O)N([N+](=O)[O-])C1 + [H] (hydrogen atom) | 101.6
- C-H: C[CH]C1CC(=O)N([N+](=O)[O-])C1 + [H] (hydrogen atom) | 99.6
- C-H: CC[C]1CC(=O)N([N+](=O)[O-])C1 + [H] (hydrogen atom) | 97.4
- C-H: CCC1[CH]N([N+](=O)[O-])C(=O)C1 + [H] (hydrogen atom) | 95.7
- C-H: CCC1[CH]C(=O)N([N+](=O)[O-])C1 + [H] (hydrogen atom) | 94.8
- C-C: [CH3] (methyl radical) + [CH2]C1CC(=O)N([N+](=O)[O-])C1 | 90.3
- C-C: [CH2]C (ethyl radical) + O=C1C[CH]CN1[N+](=O)[O-] | 88.3
- N-N: CCC1C[N]C(=O)C1 + O=[N+][O-] | 46.9

CCC1CC(=O)N(c2ccccc2)C1:

- C-H: CCC1CC(=O)N(c2cc[c]cc2)C1 + [H] (hydrogen atom) | 113.3
- C-H: CCC1CC(=O)N(c2c[c]ccc2)C1 + [H] (hydrogen atom) | 112.5
- C-H: CCC1CC(=O)N(c2[c]cccc2)C1 + [H] (hydrogen atom) | 112.0
- C-N: CCC1C[N]C(=O)C1 + [c]1ccccc1 (phenyl radical) | 108.8
- C-H: [CH2]CC1CC(=O)N(c2ccccc2)C1 + [H] (hydrogen atom) | 101.6
- C-H: C[CH]C1CC(=O)N(c2ccccc2)C1 + [H] (hydrogen atom) | 99.0
- C-H: CC[C]1CC(=O)N(c2ccccc2)C1 + [H] (hydrogen atom) | 96.8
- C-H: CCC1[CH]C(=O)N(c2ccccc2)C1 + [H] (hydrogen atom) | 95.0
- C-H: CCC1[CH]N(c2ccccc2)C(=O)C1 + [H] (hydrogen atom) | 93.3
- C-C: [CH3] (methyl radical) + [CH2]C1CC(=O)N(c2ccccc2)C1 | 89.9
- C-C: [CH2]C (ethyl radical) + O=C1C[CH]CN1c1ccccc1 | 87.6